## Heats of reaction (calculated, gas phase, 298.15 K, from a machine-learned potential, ±2 kJ/mol)

reaction	ΔH (kJ/mol)
O=C(CCl)OCCO + water (O) ⇌ O=C(O)CCl + ethylene glycol (OCCO)	16.2
O=C(CCl)OCCO ⇌ C=COC(=O)CCl + water (O)	38.4
O=C(CCl)OCCO + water (O) ⇌ O=C(CO)OCCO + hydrogen chloride (Cl)	4.5
O=C(CCl)OCCO ⇌ O=CCOC(=O)CCl + hydrogen ([H][H])	85.3